# Reaction thermochemistry (computed, gas phase, 298.15 K, ±4 kJ/mol)

reaction: reaction enthalpy (kJ/mol), Gibbs energy of reaction (kJ/mol)
C1CNCCNC1 + ClCl (chlorine) → ClC1CNCCNC1 + Cl (hydrogen chloride): -140.2, -137.5
C1CNCCNC1 + ClCl (chlorine) → ClC1CNCCCN1 + Cl (hydrogen chloride): -158.9, -156.4
COc1ccc2c(-c3ccccc3)c[nH]c2c1 + O[N+](=O)[O-] (nitric acid) → COc1ccc2c(-c3cccc([N+](=O)[O-])c3)c[nH]c2c1 + O (water): -131.0, -123.5
COc1ccc2c(-c3ccccc3)c[nH]c2c1 + ClCl (chlorine) → COc1ccc2c(-c3ccccc3)c[nH]c2c1Cl + Cl (hydrogen chloride): -118.5, -116.7
CC(=O)c1ccc(C(C)(C)C)[nH]1 + O[N+](=O)[O-] (nitric acid) → CC(=O)c1cc([N+](=O)[O-])c(C(C)(C)C)[nH]1 + O (water): -119.2, -110.3
CC(=O)c1ccc(C(C)(C)C)[nH]1 + C (methane) → CC (ethane) + CC(=O)c1ccc(C(C)C)[nH]1: 21.1, 15.3
O=C1CC(C(F)(F)F)CCN1c1ccccc1 + O[N+](=O)[O-] (nitric acid) → O=C1CC(C(F)(F)F)CCN1c1cccc([N+](=O)[O-])c1 + O (water): -128.1, -120.7
O=C1CC(C(F)(F)F)CCN1c1ccccc1 + ClCl (chlorine) → O=C1CC(C(F)(F)F)C(Cl)CN1c1ccccc1 + Cl (hydrogen chloride): -111.9, -107.8